## Computed conformers of C=C[C@@H](C[C@H](C=C)[N+](=O)[O-])Oc1ccccc1 (gas phase, atoms numbered as in the SMILES, hydrogens last, ±0.4 kJ/mol)

conformer: shape | energy above the lowest (kJ/mol)
1: C1-C2-C3-C4 -113°; C2-C3-C4-C5 -174°; C3-C4-C5-C6 -180°; C4-C5-C6-C7 123°; C4-C5-N8-O9 54° | 0.00
2: C1-C2-C3-C4 105°; C2-C3-C4-C5 -180°; C3-C4-C5-C6 179°; C4-C5-C6-C7 121°; C4-C5-N8-O9 56° | 1.67
3: C1-C2-C3-C4 9°; C2-C3-C4-C5 -180°; C3-C4-C5-C6 -179°; C4-C5-C6-C7 120°; C4-C5-N8-O9 62° | 8.68
4: C1-C2-C3-C4 115°; C2-C3-C4-C5 -71°; C3-C4-C5-C6 -69°; C4-C5-C6-C7 120°; C4-C5-N8-O9 -107° | 9.05
5: C1-C2-C3-C4 110°; C2-C3-C4-C5 -165°; C3-C4-C5-C6 -62°; C4-C5-C6-C7 127°; C4-C5-N8-O9 -112° | 10.05